Vibrations, calculated (isolated molecules, harmonic):

CN(C)C[C@](N)(O)C(C)(C)C, C8H20N2O

Vibrational wavenumbers, cm⁻¹: 39, 57, 76, 145, 226, 246, 259, 261, 268, 276, 288, 312, 339, 356, 361, 382, 404, 415, 452, 457, 503, 521, 544, 584, 753, 840, 875, 900, 936, 954, 956, 964, 980, 1034, 1044, 1069, 1070, 1103, 1125, 1155, 1194, 1232, 1241, 1260, 1280, 1304, 1309, 1356, 1358, 1395, 1400, 1425, 1445, 1455, 1468, 1489, 1496, 1497, 1502, 1502, 1508, 1512, 1513, 1518, 1523, 1535, 1667, 2956, 2960, 3032, 3034, 3039, 3054, 3078, 3079, 3099, 3104, 3108, 3113, 3122, 3125, 3127, 3128, 3139, 3493, 3575, 3742
Zero-point energy: 747.8 kJ/mol
Entropy at 298.15 K (vibrations below 60 cm^-1 counted as 60): 471.0 J/(mol K)
Rotational constants (GHz): 1.839, 0.692, 0.663

CN(C)C[C@](N)(O)[C@H]1CO1, C6H14N2O2

Vibrational wavenumbers, cm⁻¹: 48, 75, 119, 151, 235, 251, 264, 298, 303, 334, 361, 383, 432, 462, 471, 507, 544, 670, 792, 836, 869, 882, 909, 949, 982, 1026, 1070, 1081, 1106, 1124, 1131, 1162, 1181, 1193, 1223, 1246, 1267, 1282, 1311, 1341, 1380, 1425, 1444, 1464, 1478, 1489, 1497, 1504, 1513, 1522, 1526, 1635, 2943, 2946, 2968, 3079, 3084, 3089, 3126, 3127, 3166, 3167, 3226, 3499, 3595, 3751
Zero-point energy: 553.4 kJ/mol
Entropy at 298.15 K (vibrations below 60 cm^-1 counted as 60): 427.0 J/(mol K)
Rotational constants (GHz): 2.685, 0.759, 0.751

CN(C)C[C@](N)(O)[C@@H]1CO1, C6H14N2O2

Vibrational wavenumbers, cm⁻¹: 48, 79, 134, 192, 211, 245, 257, 267, 305, 334, 360, 397, 428, 432, 474, 567, 583, 635, 761, 868, 872, 892, 908, 957, 1006, 1031, 1070, 1080, 1105, 1125, 1150, 1160, 1169, 1181, 1205, 1227, 1280, 1309, 1313, 1346, 1389, 1439, 1447, 1450, 1471, 1491, 1498, 1506, 1517, 1519, 1521, 1668, 2957, 2960, 2996, 3077, 3082, 3095, 3122, 3129, 3140, 3165, 3224, 3503, 3588, 3655
Zero-point energy: 553.7 kJ/mol
Entropy at 298.15 K (vibrations below 60 cm^-1 counted as 60): 424.8 J/(mol K)
Rotational constants (GHz): 2.016, 1.024, 0.813